Computed vibrations (gas phase, harmonic)

N#Cc1ccc(N2C[C@H]2c2ccccc2)cc1, C15H12N2

Harmonic vibrations (cm^-1): 29, 39, 44, 80, 116, 155, 173, 197, 267, 314, 361, 409, 410, 412, 491, 496, 538, 553, 564, 588, 626, 654, 675, 710, 739, 770, 778, 808, 841, 858, 862, 917, 933, 953, 970, 984, 991, 1007, 1015, 1019, 1034, 1049, 1089, 1100, 1124, 1132, 1159, 1173, 1181, 1196, 1199, 1222, 1253, 1309, 1322, 1332, 1345, 1358, 1435, 1446, 1488, 1511, 1537, 1547, 1611, 1634, 1656, 1657, 2277, 3113, 3129, 3171, 3182, 3191, 3192, 3193, 3199, 3209, 3210, 3210, 3215
Zero-point energy: 144.3 kcal/mol
Entropy at 298.15 K (vibrations below 60 cm^-1 counted as 60): 492.6 J/(mol K)
Rotational constants (GHz): 1.606, 0.187, 0.179

NC(=O)[C@H]1C[N@@]1Br, C3H5BrN2O

Harmonic vibrations (cm^-1): 44, 120, 207, 313, 347, 355, 447, 512, 565, 605, 723, 795, 852, 933, 1014, 1084, 1118, 1120, 1161, 1246, 1304, 1442, 1491, 1633, 1778, 3136, 3160, 3240, 3596, 3730
Zero-point energy: 54.4 kcal/mol
Entropy at 298.15 K (vibrations below 60 cm^-1 counted as 60): 363.3 J/(mol K)
Rotational constants (GHz): 2.899, 1.305, 1.115

NC(=O)[C@H]1C[N@]1Cc1ccccc1, C10H12N2O

Harmonic vibrations (cm^-1): 18, 38, 55, 103, 155, 204, 261, 352, 358, 380, 390, 410, 473, 501, 548, 610, 628, 633, 710, 729, 764, 811, 845, 859, 863, 920, 940, 988, 988, 1007, 1019, 1031, 1046, 1053, 1096, 1104, 1121, 1129, 1173, 1179, 1198, 1233, 1243, 1279, 1336, 1358, 1361, 1387, 1434, 1489, 1502, 1510, 1535, 1602, 1635, 1657, 1773, 2983, 3075, 3118, 3166, 3171, 3177, 3189, 3199, 3210, 3220, 3583, 3728
Zero-point energy: 129.9 kcal/mol
Entropy at 298.15 K (vibrations below 60 cm^-1 counted as 60): 449.2 J/(mol K)
Rotational constants (GHz): 1.385, 0.476, 0.440